Conformers of CC(=O)NC[P@@](C)[C@@H]1C[C@H](N(C)O)c2onnc2[C@H]1O (calculated, isolated molecules, atoms numbered as in the SMILES, hydrogens last, from a machine-learned potential, ±0.4 kJ/mol)

conformer: shape | ΔE (kJ/mol)
- 1: C1-C2-N4-C5 179°; C2-N4-C5-P6 101°; N4-C5-P6-C7 -58°; C5-P6-C8-C9 -173°; C9-C10-N11-C12 58°; hydrogen bond N4-H···O20 2.19 Å | 0.00
- 2: C1-C2-N4-C5 -177°; C2-N4-C5-P6 98°; N4-C5-P6-C7 -174°; C5-P6-C8-C9 -67°; C9-C10-N11-C12 167° | 10.45
- 3: C1-C2-N4-C5 176°; C2-N4-C5-P6 -95°; N4-C5-P6-C7 168°; C5-P6-C8-C9 -167°; C9-C10-N11-C12 58°; hydrogen bond N4-H···O20 2.10 Å | 11.19
- 4: C1-C2-N4-C5 -176°; C2-N4-C5-P6 74°; N4-C5-P6-C7 119°; C5-P6-C8-C9 -160°; C9-C10-N11-C12 165°; hydrogen bond O20-H···O3 1.79 Å | 12.58
- 5: C1-C2-N4-C5 -178°; C2-N4-C5-P6 106°; N4-C5-P6-C7 172°; C5-P6-C8-C9 89°; C9-C10-N11-C12 57° | 14.88